Heats of reaction (calculated, gas phase, 298.15 K, ±0.8 kcal/mol):

reaction	type	ΔH (kcal/mol)
N#Cc1cccc(S(=O)(=O)NCC2CC2)c1 + O ⇌ NC(=O)c1cccc(S(=O)(=O)NCC2CC2)c1	addition of water to the C≡N bond	-19.4
N#Cc1cccc(S(=O)(=O)NCC2CC2)c1 + ClCl ⇌ N#Cc1cc(Cl)cc(S(=O)(=O)NCC2CC2)c1 + Cl	chlorination of the aromatic ring	-27.5
CSc1cc(C(C)C)oc1C(C)C + C ⇌ CCC + CSc1cc(C)oc1C(C)C	exchange of groups with methane	4.3
CSc1cc(C(C)C)oc1C(C)C + OO ⇌ CC(C)c1cc(S(C)=O)c(C(C)C)o1 + O	oxidation of the sulfur atom with hydrogen peroxide	-49.4
CC#CCNC(=O)C(N)[SiH3] + C ⇌ CC#CCNC=O + CC(N)[SiH3]	exchange of groups with methane	11.7
CC#CCNC(=O)C(N)[SiH3] + O ⇌ CC#CCN + NC([SiH3])C(=O)O	hydrolysis of the C(=O)-N bond	6.4
CON1CCOC(S(C)(=O)=O)C1 + ClCl ⇌ CON1CCOC(S(=O)(=O)CCl)C1 + Cl	chlorination of a saturated carbon	-23.1
CON1CCOC(S(C)(=O)=O)C1 + ClCl ⇌ CON1CCOC(Cl)(S(C)(=O)=O)C1 + Cl	chlorination of a saturated carbon	-29.7